Computed positions (Å), displacements from the relaxed shape (Å), forces (kcal/mol/Å, ±0.2) and work on the way back, half of force times distance (kcal/mol), distorted molecules. Atoms in the order of the SMILES, hydrogens last

C=C(CO/C=C\O)[N+](=O)[O-]:

atom x y z dx dy dz Fx Fy Fz work
C1 -0.868 1.160 -0.828 0.030 0.018 -0.083 -47.9 -61.9 41.8 3.0
C2 -1.290 -0.006 -0.226 0.003 0.019 0.030 -6.0 44.3 -43.5 0.2
C3 -0.561 -0.848 0.721 0.013 0.039 -0.023 9.4 -63.2 3.0 1.2
O4 0.697 -0.353 1.085 0.026 -0.025 -0.017 -24.9 13.7 25.6 0.7
C5 1.632 -0.482 0.151 -0.031 0.017 -0.009 41.9 -34.6 -54.6 0.7
C6 2.603 0.417 0.002 -0.011 -0.011 -0.067 -91.0 38.8 107.3 3.3
O7 2.625 1.530 0.877 0.000 -0.032 0.057 -13.4 -12.4 -10.1 0.1
N8 -2.572 -0.597 -0.609 0.008 -0.018 0.092 -47.1 23.6 -94.9 4.8
O9 -3.256 0.019 -1.561 -0.025 -0.004 -0.025 46.6 -36.9 75.0 1.4
O10 -2.889 -1.707 -0.198 0.023 -0.070 -0.020 7.8 19.3 8.6 0.7
H11 -1.538 1.689 -1.480 -0.023 0.023 -0.024 4.7 2.4 -4.6 0.0
H12 -0.022 1.535 -0.342 -0.066 -0.030 0.090 31.2 20.4 -3.5 1.5
H13 -0.461 -1.941 0.316 -0.017 -0.046 -0.027 -2.3 43.1 9.1 1.1
H14 -1.146 -0.981 1.617 0.014 -0.011 -0.039 -1.4 2.8 10.0 0.2
H15 1.662 -1.419 -0.445 0.011 -0.015 -0.017 -6.0 16.9 10.3 0.2
H16 3.429 0.374 -0.529 -0.017 0.037 0.078 78.7 -10.5 -61.9 3.3
H17 1.838 1.499 1.469 -0.058 0.000 0.023 19.7 -5.6 -17.5 0.8

Sum of the work: 23.2 kcal/mol. Energy above the relaxed shape: 24.2 kcal/mol

CS[C@H](Br)C[Si](C)(C)C:

atom x y z dx dy dz Fx Fy Fz work
C1 1.879 1.588 -2.719 0.004 -0.011 0.041 1.9 -33.5 -84.7 1.5
S2 0.838 0.260 -2.083 -0.054 0.016 0.022 7.2 -0.5 -14.5 0.4
C3 1.634 0.029 -0.504 -0.022 -0.014 0.002 9.1 15.3 -29.3 0.2
Br4 3.524 -0.478 -0.726 -0.037 0.032 -0.057 4.7 -6.3 2.6 0.3
C5 0.851 -0.943 0.258 -0.046 0.017 -0.076 34.8 -16.7 91.3 4.4
Si6 -0.851 -0.432 0.816 0.016 0.028 -0.003 -38.3 -28.7 -32.2 0.7
C7 -1.295 -1.429 2.305 -0.018 -0.004 -0.062 83.1 -11.5 34.1 1.8
C8 -2.160 -0.937 -0.533 -0.056 -0.041 -0.026 30.2 50.2 72.9 2.8
C9 -0.885 1.375 1.140 0.025 0.002 -0.038 -43.7 3.6 53.2 1.6
H10 1.463 1.835 -3.786 -0.005 -0.001 -0.047 13.4 -7.8 46.6 1.1
H11 1.752 2.410 -2.099 -0.049 -0.064 0.020 4.1 37.4 23.1 1.1
H12 2.950 1.279 -2.907 0.037 -0.014 -0.048 -28.0 6.9 14.7 0.9
H13 1.735 1.017 -0.102 -0.003 0.007 -0.087 -1.9 7.1 16.4 0.7
H14 0.962 -1.930 -0.158 0.081 -0.005 0.020 -7.6 -9.1 -8.6 0.4
H15 1.383 -1.084 1.345 -0.071 0.027 0.084 -21.5 8.6 -53.0 1.3
H16 -2.257 -1.270 2.645 0.037 -0.059 -0.053 -46.3 17.8 19.5 1.9
H17 -0.517 -1.160 3.157 0.083 0.015 -0.028 -38.1 -11.5 -31.8 1.2
H18 -1.238 -2.526 2.210 -0.032 -0.028 0.020 6.9 8.6 -8.3 0.3
H19 -1.921 -0.349 -1.343 0.028 -0.041 0.068 2.2 26.0 -48.8 2.2
H20 -2.016 -1.927 -0.708 0.020 0.024 0.066 3.4 -66.5 -16.1 1.3
H21 -3.118 -0.717 -0.129 0.001 -0.007 0.021 -21.6 1.6 1.7 0.0
H22 -1.926 1.653 1.638 -0.031 -0.015 0.093 44.9 -9.0 -32.7 2.1
H23 -0.175 1.619 1.937 0.003 -0.033 -0.001 3.7 2.8 -6.1 0.0
H24 -0.670 1.913 0.243 0.035 -0.040 -0.034 -2.4 15.2 -9.9 0.2

Sum of the work: 28.4 kcal/mol. Energy above the relaxed shape: 29.5 kcal/mol

C[Si](C)(C)/C=C\C=N/CC(=O)O:

atom x y z dx dy dz Fx Fy Fz work
C1 1.667 -0.498 2.105 0.008 0.031 -0.020 58.3 -98.3 21.3 1.5
Si2 1.411 -1.480 0.490 0.027 0.021 -0.065 -0.9 -50.9 87.8 3.4
C3 2.969 -2.441 0.141 0.049 0.034 -0.003 -43.0 14.3 -47.5 0.7
C4 -0.071 -2.662 0.746 -0.005 0.000 0.007 -2.3 40.0 4.0 0.0
C5 1.150 -0.395 -0.843 0.046 -0.057 0.059 -47.5 91.0 -88.0 6.3
C6 0.158 0.564 -1.071 0.019 -0.019 0.015 18.2 -14.9 -9.0 -0.2
C7 -0.873 0.791 -0.122 0.041 -0.042 -0.015 -82.0 77.8 -7.3 3.3
N8 -1.894 1.713 -0.218 -0.024 0.036 -0.024 57.7 -81.6 33.4 2.6
C9 -2.059 2.524 -1.372 -0.074 0.002 -0.001 90.9 -42.0 -41.2 3.4
C10 -3.156 3.444 -1.287 0.033 -0.002 -0.041 -56.6 -29.8 97.6 2.9
O11 -3.471 4.194 -2.098 0.002 -0.049 -0.003 -14.4 75.8 -98.7 1.7
O12 -3.915 3.400 -0.147 -0.022 0.106 -0.025 66.0 -91.4 51.5 6.2
H13 2.542 0.085 2.020 0.041 -0.070 0.006 23.6 20.7 -4.7 0.3
H14 0.925 0.076 2.460 0.137 0.015 0.050 -67.3 51.3 18.9 3.8
H15 1.910 -1.184 3.064 0.025 0.023 0.113 -11.4 22.8 -53.2 2.9
H16 3.787 -1.806 0.002 0.001 0.014 -0.036 31.1 24.2 -0.4 -0.2
H17 2.890 -3.028 -0.776 0.091 -0.005 0.015 -4.4 1.0 -2.9 0.2
H18 3.150 -3.115 0.882 0.006 0.085 -0.045 15.1 -40.5 51.6 2.8
H19 0.066 -3.385 1.513 -0.054 -0.011 -0.032 10.1 -10.8 20.0 0.5
H20 -1.025 -2.132 0.988 -0.032 0.003 0.020 16.8 -7.8 -9.7 0.4
H21 -0.167 -3.219 -0.147 0.059 0.011 0.031 -11.7 -13.1 -26.7 0.8
H22 1.788 -0.394 -1.721 -0.035 0.026 -0.006 11.3 -9.7 3.3 0.3
H23 0.054 1.205 -1.982 -0.065 0.029 0.011 16.5 -20.8 14.7 0.8
H24 -0.860 0.215 0.771 0.030 -0.023 -0.031 -4.3 -5.4 16.8 0.3
H25 -2.028 1.897 -2.323 0.096 -0.042 -0.039 -16.3 19.3 22.2 1.6
H26 -1.124 3.115 -1.499 -0.017 -0.038 0.013 -12.2 3.0 0.3 0.0
H27 -3.401 2.532 0.459 0.039 -0.060 0.078 -41.2 75.9 -54.2 5.2

Sum of the work: 51.3 kcal/mol. Energy above the relaxed shape: 54.1 kcal/mol

Sc1cccc(Cl)c1:

atom x y z dx dy dz Fx Fy Fz work
S1 0.586 2.253 1.701 -0.014 0.021 -0.012 9.4 -25.7 12.9 0.4
C2 0.267 0.843 0.657 0.018 0.010 -0.045 2.5 3.4 47.1 1.0
C3 0.514 -0.417 1.238 -0.024 0.014 0.019 1.4 -4.3 -40.8 0.4
C4 0.301 -1.551 0.452 0.020 0.013 -0.008 -13.0 9.8 7.3 0.1
C5 -0.269 -1.474 -0.821 -0.005 -0.013 -0.007 14.5 23.5 22.8 0.3
C6 -0.537 -0.217 -1.298 0.008 -0.020 0.015 -10.6 22.4 -9.5 0.3
Cl7 -1.233 -0.047 -2.878 -0.010 -0.008 0.019 -0.5 -0.5 -1.6 0.0
C8 -0.317 0.966 -0.568 -0.020 0.014 0.006 4.5 -31.9 -21.0 0.3
H9 0.183 3.142 0.853 -0.004 -0.014 0.012 -9.0 21.3 -19.1 0.2
H10 0.961 -0.512 2.196 -0.001 0.011 -0.013 4.0 1.0 15.5 0.1
H11 0.465 -2.520 0.861 -0.042 0.020 -0.005 6.9 -11.6 6.9 0.3
H12 -0.461 -2.323 -1.406 0.006 0.013 0.006 -4.6 -21.5 -13.5 0.2
H13 -0.520 1.909 -1.006 0.009 -0.010 -0.009 -5.4 14.1 -7.0 0.1

Sum of the work: 3.8 kcal/mol. Energy above the relaxed shape: 3.7 kcal/mol

COCC[C@H](Br)CC=O:

atom x y z dx dy dz Fx Fy Fz work
C1 0.069 1.990 -1.272 0.000 0.000 0.000 -1.2 -0.2 -1.2 0.0
O2 0.477 0.638 -1.303 0.000 0.000 0.000 0.6 -0.8 2.6 0.0
C3 1.434 0.329 -0.301 0.000 0.000 0.000 0.2 0.6 -1.8 0.0
C4 0.804 0.095 1.064 0.000 0.000 0.000 1.1 -0.1 -0.7 0.0
C5 0.045 -1.217 1.198 0.000 0.000 0.000 27.8 -21.5 10.0 0.0
Br6 1.325 -2.700 1.364 0.000 0.000 0.000 3.7 -1.5 2.5 0.0
C7 -0.890 -1.555 0.052 0.000 0.000 0.000 70.1 -34.8 56.7 0.0
C8 -1.788 -0.486 0.105 0.166 0.033 0.284 -33.9 -201.0 -312.7 50.5
O9 -2.233 0.365 0.596 0.000 0.000 0.000 -84.4 248.4 208.4 0.0
H10 0.925 2.656 -1.403 0.000 0.000 0.000 0.4 0.1 0.4 0.0
H11 -0.443 2.241 -0.339 0.000 0.000 0.000 0.3 0.5 -0.2 0.0
H12 -0.624 2.132 -2.096 0.000 0.000 0.000 0.1 -0.4 0.5 0.0
H13 1.953 -0.568 -0.638 0.000 0.000 0.000 -0.1 0.0 0.4 0.0
H14 2.168 1.137 -0.235 0.000 0.000 0.000 0.4 0.1 0.4 0.0
H15 0.102 0.900 1.284 0.000 0.000 0.000 1.0 1.9 0.8 0.0
H16 1.582 0.126 1.828 0.000 0.000 0.000 -1.1 0.0 0.2 0.0
H17 -0.491 -1.233 2.142 0.000 0.000 0.000 -0.4 -0.4 0.4 0.0
H18 -1.398 -2.504 0.248 0.000 0.000 0.000 -5.1 6.3 0.1 0.0
H19 -0.342 -1.686 -0.881 0.000 0.000 0.000 -10.4 12.6 -1.5 0.0
H20 -2.509 -0.626 -1.128 0.000 0.000 0.000 30.9 -9.9 34.7 0.0

Sum of the work: 50.5 kcal/mol. Energy above the relaxed shape: 62.4 kcal/mol